## Reaction enthalpies from bond strengths, calculated (gas phase, 298.15 K, bond dissociation enthalpies in kJ/mol, from a machine-learned potential, ±1.9 kJ/mol)

C=CCCS(C)=O + water (O) → C=C(O)CCS(C)=O + hydrogen ([H][H])
Broken: C-H in C=CCCS(C)=O 452.0, O-H in water (O) 496.4
Formed: C-O in C=C(O)CCS(C)=O 461.9, H-H in hydrogen ([H][H]) 435.4
ΔH = 948.4 - 897.3 = 51.1 kJ/mol